Computed electron affinities of radicals (isolated molecules, 298.15 K, machine-learned potential, ±1.9 kJ/mol)

{"radical": "[NH]c1cncc(N)c1", "anion": "[NH-]c1cncc(N)c1", "electron_affinity_kj_per_mol": 174.8}
{"radical": "[NH]c1cncc(S)c1", "anion": "[NH-]c1cncc(S)c1", "electron_affinity_kj_per_mol": 204.0}
{"radical": "Nc1cncc([S])c1", "anion": "Nc1cncc([S-])c1", "electron_affinity_kj_per_mol": 243.7}
{"radical": "[O]c1cncc(C=O)c1", "anion": "O=Cc1cncc([O-])c1", "electron_affinity_kj_per_mol": 290.9}